**Calculated reaction enthalpies from bond strengths (gas phase, 298.15 K, bond dissociation enthalpies in kcal/mol, from a machine-learned potential, ±0.5 kcal/mol)**

COC#Cc1ccsc1 + hydrogen sulfide (S) -> Sc1ccsc1 + methoxyacetylene (C#COC): ΔH 9.7 kcal/mol
  broken: C-C in COC#Cc1ccsc1 133.7, S-H in hydrogen sulfide (S) 90.9
  formed: C-S in Sc1ccsc1 89.3, C-H in methoxyacetylene (C#COC) 125.6

COC#Cc1ncnn1C#N + chlorine (ClCl) -> COC#Cc1nc(Cl)nn1C#N + hydrogen chloride (Cl): ΔH -25.8 kcal/mol
  broken: C-H in COC#Cc1ncnn1C#N 119.0, Cl-Cl in chlorine (ClCl) 57.8
  formed: C-Cl in COC#Cc1nc(Cl)nn1C#N 99.6, H-Cl in hydrogen chloride (Cl) 103.0